## Computed geometry of C=C/C=C/C(=O)c1cccs1, C9H8OS (gas phase, Å, at the energy minimum)

Rotational constants (GHz): 3.089, 0.420, 0.370

19
C9H8OS
H 0.65 -0.24 0.97
H 1.47 -1.41 -1.73
C -0.54 0.04 -0.89
C 1.56 -1.20 -0.67
C 2.70 -1.74 0.04
H -4.40 2.88 0.13
S -2.86 1.47 -1.12
H 3.59 -2.68 -1.63
H -2.93 2.62 2.29
C -1.52 0.90 -0.21
C -1.57 1.35 1.09
H 2.78 -1.54 1.10
C -3.48 2.31 0.22
H -0.83 1.11 1.84
C -2.70 2.16 1.34
C 0.60 -0.47 -0.09
C 3.65 -2.47 -0.58
O -0.66 -0.22 -2.07
H 4.50 -2.86 -0.03